Enthalpies of isomers (calculated, isolated molecules, 298.15 K, machine-learned potential, ±1 kJ/mol):

C11H20:

isomer	ΔH relative to the lowest isomer listed (kJ/mol)
CC[C@H]1CCCC[C@H]1C1CC1	5
CC[C@H]1CCCC[C@@H]1C1CC1	0

C13H24BrNS:

isomer	ΔH relative to the lowest isomer listed (kJ/mol)
CC[C@]1(NC)C[C@H](Br)S[C@H]2CCCCC[C@@H]21	22
CC[C@]1(NC)C[C@@H](Br)S[C@H]2CCCCC[C@@H]21	19
CC[C@]1(NC)C[C@H](Br)S[C@@H]2CCCCC[C@H]21	6
CC[C@]1(NC)C[C@H](Br)S[C@@H]2CCCCC[C@@H]21	0